# Calculated enthalpies of homolysis (gas phase, 298.15 K, ±0.4 kcal/mol)

## NCOC(=O)CC=O

bond: radicals formed, enthalpy of homolysis (kcal/mol)
N-H: [NH]COC(=O)CC=O + [H] (hydrogen atom), 103.5
C-O: NC[O] + O=[C]CC=O, 99.6
C-H: N[CH]OC(=O)CC=O + [H] (hydrogen atom), 97.2
C-H: NCOC(=O)[CH]C=O + [H] (hydrogen atom), 93.7
C-N: [NH2] (amino radical) + [CH2]OC(=O)CC=O, 91.0
C-H: NCOC(=O)C[C]=O + [H] (hydrogen atom), 89.7
C-O: [CH2]N + [O]C(=O)CC=O, 88.9
C-C: NCO[C]=O + [CH2]C=O, 83.1
C-C: [CH2]C(=O)OCN + [CH]=O (formyl radical), 77.9

## NCOC(=O)CCO

O-H: NCOC(=O)CC[O] + [H] (hydrogen atom), 107.9
N-H: [NH]COC(=O)CCO + [H] (hydrogen atom), 103.6
C-O: NC[O] + O=[C]CCO, 100.5
C-H: N[CH]OC(=O)CCO + [H] (hydrogen atom), 97.1
C-H: NCOC(=O)[CH]CO + [H] (hydrogen atom), 96.3
C-O: [CH2]CC(=O)OCN + [OH] (hydroxyl radical), 95.0
C-H: NCOC(=O)C[CH]O + [H] (hydrogen atom), 94.8
C-C: NCO[C]=O + [CH2]CO, 94.8
C-N: [NH2] (amino radical) + [CH2]OC(=O)CCO, 90.8
C-O: [CH2]N + [O]C(=O)CCO, 89.0
C-C: [CH2]C(=O)OCN + [CH2]O, 85.5

## NCOC(=O)CF

C-F: [CH2]C(=O)OCN + [F] (fluorine atom), 104.5
N-H: [NH]COC(=O)CF + [H] (hydrogen atom), 104.1
C-O: NC[O] + O=[C]CF, 98.9
C-H: N[CH]OC(=O)CF + [H] (hydrogen atom), 97.2
C-H: NCOC(=O)[CH]F + [H] (hydrogen atom), 93.4
C-N: [NH2] (amino radical) + [CH2]OC(=O)CF, 91.1
C-C: NCO[C]=O + [CH2]F, 89.6
C-O: [CH2]N + [O]C(=O)CF, 89.3

## NCOC(=O)CS

N-H: [NH]COC(=O)CS + [H] (hydrogen atom), 104.0
C-O: NC[O] + O=[C]CS, 98.5
C-H: N[CH]OC(=O)CS + [H] (hydrogen atom), 96.8
C-N: [NH2] (amino radical) + [CH2]OC(=O)CS, 90.9
S-H: NCOC(=O)C[S] + [H] (hydrogen atom), 87.7
C-O: [CH2]N + [O]C(=O)CS, 87.5
C-C: NCO[C]=O + [CH2]S, 84.1
C-H: NCOC(=O)[CH]S + [H] (hydrogen atom), 84.0
C-S: [CH2]C(=O)OCN + [SH] (sulfanyl radical), 69.3

## NCOC(=O)C[N+](=O)[O-]

N-H: [NH]COC(=O)C[N+](=O)[O-] + [H] (hydrogen atom), 104.6
C-O: NC[O] + O=[C]C[N+](=O)[O-], 100.3
C-H: NCOC(=O)[CH][N+](=O)[O-] + [H] (hydrogen atom), 99.8
C-H: N[CH]OC(=O)C[N+](=O)[O-] + [H] (hydrogen atom), 97.8
C-N: [NH2] (amino radical) + [CH2]OC(=O)C[N+](=O)[O-], 92.3
C-O: [CH2]N + [O]C(=O)C[N+](=O)[O-], 91.5
C-C: NCO[C]=O + [CH2][N+](=O)[O-], 87.5
C-N: [CH2]C(=O)OCN + O=[N+][O-], 52.6

## O=C(CBr)OCBr

C-H: O=C(CBr)O[CH]Br + [H] (hydrogen atom), 99.8
C-O: O=[C]CBr + [O]CBr, 93.7
C-H: O=C([CH]Br)OCBr + [H] (hydrogen atom), 92.8
C-C: O=[C]OCBr + [CH2]Br, 89.8
C-O: [O]C(=O)CBr + [CH2]Br, 86.8
C-Br: [CH2]OC(=O)CBr + [Br] (bromine atom), 67.8
C-Br: [CH2]C(=O)OCBr + [Br] (bromine atom), 62.2

## O=C(CBr)OCCl

C-H: O=C(CBr)O[CH]Cl + [H] (hydrogen atom), 98.8
C-O: O=[C]CBr + [O]CCl, 93.8
C-H: O=C([CH]Br)OCCl + [H] (hydrogen atom), 92.8
C-C: O=[C]OCCl + [CH2]Br, 89.6
C-O: [O]C(=O)CBr + [CH2]Cl, 86.3
C-Cl: [CH2]OC(=O)CBr + [Cl] (chlorine atom), 82.3
C-Br: [CH2]C(=O)OCCl + [Br] (bromine atom), 62.3

## O=C(CBr)OCF

C-F: [CH2]OC(=O)CBr + [F] (fluorine atom), 114.8
C-H: O=C(CBr)O[CH]F + [H] (hydrogen atom), 102.3
C-O: [O]C(=O)CBr + [CH2]F, 94.0
C-H: O=C([CH]Br)OCF + [H] (hydrogen atom), 92.8
C-O: O=[C]CBr + [O]CF, 91.9
C-C: O=[C]OCF + [CH2]Br, 88.9
C-Br: [CH2]C(=O)OCF + [Br] (bromine atom), 62.3